## Effects of one substituent (computed, gas phase, 298.15 K, ±2 kJ/mol)

### Bond dissociation enthalpy

| substituent | molecule | product | bond dissociation enthalpy (kJ/mol) |
| --- | --- | --- | --- |
| 2-hydroxyethyl | CC(CN)CCCO | C[C](CN)CCCO + [H] | 393 |
| methylsulfonyl | CC(CN)CS(C)(=O)=O | C[C](CN)CS(C)(=O)=O + [H] | 396 |
| mercapto | CC(CN)CS | C[C](CN)CS + [H] | 400 |
| carbamoyl | CC(CN)CC(N)=O | C[C](CN)CC(N)=O + [H] | 401 |
| isopropyl | CC(C)CC(C)CN | C[C](CN)CC(C)C + [H] | 404 |
| cyanomethyl | CC(CN)CCC#N | C[C](CN)CCC#N + [H] | 404 |
| chloromethyl | CC(CN)CCCl | C[C](CN)CCCl + [H] | 405 |
| phenyl | CC(CN)Cc1ccccc1 | C[C](CN)Cc1ccccc1 + [H] | 405 |
| ethyl | CCCC(C)CN | CCC[C](C)CN + [H] | 405 |
| trifluoromethyl | CC(CN)CC(F)(F)F | C[C](CN)CC(F)(F)F + [H] | 406 |
| methyl | CCC(C)CN | CC[C](C)CN + [H] | 406 |
| H | CC(C)CN | C[C](C)CN + [H] | 406 |
| aminomethyl | CC(CN)CCN | C[C](CN)CCN + [H] | 407 |
| acetoxy | CC(=O)OCC(C)CN | C[C](CN)COC(C)=O + [H] | 407 |
| vinyl | C=CCC(C)CN | C=CC[C](C)CN + [H] | 408 |
| fluoro | CC(CN)CF | C[C](CN)CF + [H] | 408 |
| nitro | CC(CN)C[N+](=O)[O-] | C[C](CN)C[N+](=O)[O-] + [H] | 408 |
| acetyl | CC(=O)CC(C)CN | C[C](CN)CC(C)=O + [H] | 410 |
| trifluoromethoxy | CC(CN)COC(F)(F)F | C[C](CN)COC(F)(F)F + [H] | 411 |

### Hydrogenation of the C=O bond with [H][H]

| substituent | molecule | product | reaction enthalpy (kJ/mol) |
| --- | --- | --- | --- |
| nitro | O=C(C[N+](=O)[O-])CC(F)(F)F | O=[N+]([O-])CC(O)CC(F)(F)F | -92 |
| chloro | O=C(CCl)CC(F)(F)F | OC(CCl)CC(F)(F)F | -86 |
| cyano | N#CCC(=O)CC(F)(F)F | N#CCC(O)CC(F)(F)F | -85 |
| carbamoyl | NC(=O)CC(=O)CC(F)(F)F | NC(=O)CC(O)CC(F)(F)F | -85 |
| acetamido | CC(=O)NCC(=O)CC(F)(F)F | CC(=O)NCC(O)CC(F)(F)F | -85 |
| bromo | O=C(CBr)CC(F)(F)F | OC(CBr)CC(F)(F)F | -84 |
| fluoro | O=C(CF)CC(F)(F)F | OC(CF)CC(F)(F)F | -83 |
| carboxy | O=C(O)CC(=O)CC(F)(F)F | O=C(O)CC(O)CC(F)(F)F | -83 |
| trifluoromethyl | O=C(CC(F)(F)F)CC(F)(F)F | OC(CC(F)(F)F)CC(F)(F)F | -83 |
| methoxy | COCC(=O)CC(F)(F)F | COCC(O)CC(F)(F)F | -83 |
| methoxycarbonyl | COC(=O)CC(=O)CC(F)(F)F | COC(=O)CC(O)CC(F)(F)F | -82 |
| methylsulfonyl | CS(=O)(=O)CC(=O)CC(F)(F)F | CS(=O)(=O)CC(O)CC(F)(F)F | -82 |
| ethynyl | C#CCC(=O)CC(F)(F)F | C#CCC(O)CC(F)(F)F | -81 |
| dimethylamino | CN(C)CC(=O)CC(F)(F)F | CN(C)CC(O)CC(F)(F)F | -80 |
| acetoxy | CC(=O)OCC(=O)CC(F)(F)F | CC(=O)OCC(O)CC(F)(F)F | -79 |
| amino | NCC(=O)CC(F)(F)F | NCC(O)CC(F)(F)F | -79 |
| mercapto | O=C(CS)CC(F)(F)F | OC(CS)CC(F)(F)F | -78 |
| 2-furyl | O=C(Cc1ccco1)CC(F)(F)F | OC(Cc1ccco1)CC(F)(F)F | -77 |
| vinyl | C=CCC(=O)CC(F)(F)F | C=CCC(O)CC(F)(F)F | -76 |
| cyclopropyl | O=C(CC1CC1)CC(F)(F)F | OC(CC1CC1)CC(F)(F)F | -74 |
| hydroxy | O=C(CO)CC(F)(F)F | OCC(O)CC(F)(F)F | -74 |
| phenyl | O=C(Cc1ccccc1)CC(F)(F)F | OC(Cc1ccccc1)CC(F)(F)F | -74 |
| methylthio | CSCC(=O)CC(F)(F)F | CSCC(O)CC(F)(F)F | -74 |
| benzyl | O=C(CCc1ccccc1)CC(F)(F)F | OC(CCc1ccccc1)CC(F)(F)F | -73 |
| aminomethyl | NCCC(=O)CC(F)(F)F | NCCC(O)CC(F)(F)F | -73 |
| H | CC(=O)CC(F)(F)F | CC(O)CC(F)(F)F | -71 |
| ethyl | CCCC(=O)CC(F)(F)F | CCCC(O)CC(F)(F)F | -71 |
| methyl | CCC(=O)CC(F)(F)F | CCC(O)CC(F)(F)F | -70 |
| hydroxymethyl | O=C(CCO)CC(F)(F)F | OCCC(O)CC(F)(F)F | -70 |
| tert-butyl | CC(C)(C)CC(=O)CC(F)(F)F | CC(C)(C)CC(O)CC(F)(F)F | -67 |
| isopropyl | CC(C)CC(=O)CC(F)(F)F | CC(C)CC(O)CC(F)(F)F | -67 |